Computed conformers of C[S@](=O)[C@@H](C=O)Cc1ccc(Cl)cc1 (gas phase, atoms numbered as in the SMILES, hydrogens last, ±0.4 kJ/mol)

{"conformer": "1", "shape": "C1-S2-C4-C5 48°; S2-C4-C5-O6 -110°; S2-C4-C7-C8 61°; C4-C7-C8-C9 -97°", "delta_e_kj_per_mol": 0.0}
{"conformer": "2", "shape": "C1-S2-C4-C5 58°; S2-C4-C5-O6 -98°; S2-C4-C7-C8 177°; C4-C7-C8-C9 -77°", "delta_e_kj_per_mol": 2.7}
{"conformer": "3", "shape": "C1-S2-C4-C5 144°; S2-C4-C5-O6 125°; S2-C4-C7-C8 64°; C4-C7-C8-C9 -104°", "delta_e_kj_per_mol": 6.2}
{"conformer": "4", "shape": "C1-S2-C4-C5 -70°; S2-C4-C5-O6 13°; S2-C4-C7-C8 156°; C4-C7-C8-C9 101°", "delta_e_kj_per_mol": 6.3}
{"conformer": "5", "shape": "C1-S2-C4-C5 157°; S2-C4-C5-O6 115°; S2-C4-C7-C8 158°; C4-C7-C8-C9 -86°", "delta_e_kj_per_mol": 6.8}